Conformers (computed, isolated molecules, atoms numbered as in the SMILES, hydrogens last, from a machine-learned potential, ±0.004 eV)

CCCC(=O)O/N=C/S:

| conformer | shape | ΔE (eV) |
| --- | --- | --- |
| 1 | C1-C2-C3-C4 70°; C2-C3-C4-O5 17°; C3-C4-O6-N7 -177°; C4-O6-N7-C8 179°; N7-C8-S9-H18 0° | 0.000 |
| 2 | C1-C2-C3-C4 68°; C2-C3-C4-O5 25°; C3-C4-O6-N7 -174°; C4-O6-N7-C8 -171°; N7-C8-S9-H18 0° | 0.000 |
| 3 | C1-C2-C3-C4 -180°; C2-C3-C4-O5 0°; C3-C4-O6-N7 180°; C4-O6-N7-C8 179°; N7-C8-S9-H18 0° | 0.007 |
| 4 | C1-C2-C3-C4 -180°; C2-C3-C4-O5 0°; C3-C4-O6-N7 0°; C4-O6-N7-C8 180°; N7-C8-S9-H18 0° | 0.023 |

CCCC(=O)O/N=C/[Si](C)(C)C:

| conformer | shape | ΔE (eV) |
| --- | --- | --- |
| 1 | C1-C2-C3-C4 -69°; C2-C3-C4-O5 -19°; C3-C4-O6-N7 177°; C4-O6-N7-C8 180°; N7-C8-Si9-C10 -118° | 0.000 |
| 2 | C1-C2-C3-C4 -180°; C2-C3-C4-O5 0°; C3-C4-O6-N7 0°; C4-O6-N7-C8 -180°; N7-C8-Si9-C10 -2° | 0.005 |
| 3 | C1-C2-C3-C4 71°; C2-C3-C4-O5 7°; C3-C4-O6-N7 -3°; C4-O6-N7-C8 177°; N7-C8-Si9-C10 111° | 0.011 |
| 4 | C1-C2-C3-C4 -178°; C2-C3-C4-O5 13°; C3-C4-O6-N7 -175°; C4-O6-N7-C8 -172°; N7-C8-Si9-C10 127° | 0.011 |

CCCC(=O)O/N=C\c1ccc(C)cc1:

| conformer | shape | ΔE (eV) |
| --- | --- | --- |
| 1 | C1-C2-C3-C4 -179°; C2-C3-C4-O5 0°; C3-C4-O6-N7 0°; C4-O6-N7-C8 -178°; N7-C8-C9-C10 178° | 0.000 |
| 2 | C1-C2-C3-C4 -72°; C2-C3-C4-O5 -5°; C3-C4-O6-N7 0°; C4-O6-N7-C8 177°; N7-C8-C9-C10 2° | 0.003 |
| 3 | C1-C2-C3-C4 -72°; C2-C3-C4-O5 -6°; C3-C4-O6-N7 0°; C4-O6-N7-C8 178°; N7-C8-C9-C10 2° | 0.003 |
| 4 | C1-C2-C3-C4 -176°; C2-C3-C4-O5 100°; C3-C4-O6-N7 -4°; C4-O6-N7-C8 178°; N7-C8-C9-C10 -178° | 0.028 |
| 5 | C1-C2-C3-C4 69°; C2-C3-C4-O5 22°; C3-C4-O6-N7 -176°; C4-O6-N7-C8 -176°; N7-C8-C9-C10 177° | 0.036 |

CCCC(=O)O/N=C\c1ccc(N)cc1:

| conformer | shape | ΔE (eV) |
| --- | --- | --- |
| 1 | C1-C2-C3-C4 -180°; C2-C3-C4-O5 0°; C3-C4-O6-N7 0°; C4-O6-N7-C8 -179°; N7-C8-C9-C10 -1° | 0.000 |
| 2 | C1-C2-C3-C4 -71°; C2-C3-C4-O5 -7°; C3-C4-O6-N7 2°; C4-O6-N7-C8 -178°; N7-C8-C9-C10 -2° | 0.003 |
| 3 | C1-C2-C3-C4 176°; C2-C3-C4-O5 -99°; C3-C4-O6-N7 4°; C4-O6-N7-C8 -178°; N7-C8-C9-C10 179° | 0.028 |
| 4 | C1-C2-C3-C4 178°; C2-C3-C4-O5 -98°; C3-C4-O6-N7 1°; C4-O6-N7-C8 178°; N7-C8-C9-C10 -179° | 0.028 |
| 5 | C1-C2-C3-C4 60°; C2-C3-C4-O5 -100°; C3-C4-O6-N7 3°; C4-O6-N7-C8 178°; N7-C8-C9-C10 179° | 0.036 |